A distorted molecule, calculated positions (Å) and forces (eV/Å, ±0.009). Atoms in the order of the SMILES, hydrogens last

CC(=O)OCOC(=O)/C=C\OC(F)(F)F:

Energy above the relaxed shape: 2.364 eV

22
positions, forces
C -2.752 1.522 2.845 2.825 -4.421 -1.183
C -2.802 1.263 1.379 5.855 3.713 2.861
O -3.685 0.893 0.785 -5.494 -2.859 -3.788
O -1.644 1.797 0.768 -0.804 -0.122 0.591
C -1.594 1.685 -0.639 0.832 -3.975 3.387
O -1.132 0.249 -0.840 -0.865 1.757 -0.683
C 0.200 0.101 -0.851 1.030 0.130 0.118
O 1.009 0.979 -0.628 -0.632 -0.448 -0.240
C 0.517 -1.311 -1.168 -1.031 -1.943 -0.076
C 1.742 -1.882 -1.254 -2.969 5.569 1.347
O 2.835 -1.149 -1.011 -1.676 3.122 0.825
C 3.941 -1.791 -1.014 3.292 3.371 -5.916
F 4.989 -0.970 -0.906 -0.367 0.711 0.822
F 4.125 -2.345 -2.221 -0.016 -0.587 -2.025
F 4.047 -2.711 -0.255 0.358 -5.694 6.344
H -2.602 2.472 3.022 0.718 4.978 0.719
H -1.918 0.987 3.355 -0.512 0.223 -0.597
H -3.621 1.210 3.241 -2.989 -1.042 1.424
H -0.788 2.291 -0.833 1.255 1.574 -1.564
H -2.567 1.721 -1.021 -0.963 0.323 -1.168
H -0.400 -1.994 -1.257 1.677 1.086 -0.097
H 1.946 -2.814 -1.411 0.480 -5.466 -1.102

Bond to hydrogen, length, relaxed length, force on H away from its neighbour:
C1–H16 0.978 1.087 5.076
C1–H17 1.114 1.089 -0.763
C1–H18 1.005 1.083 3.470
C5–H19 1.027 1.084 2.209
C5–H20 1.046 1.083 1.334
C9–H21 1.147 1.077 -1.980
C10–H22 0.967 1.081 5.549